**Conformers of FC(=S)CC1CC1, computed (gas phase, atoms numbered as in the SMILES, hydrogens last, ±0.1 kcal/mol)**

conformer: shape | relative energy (kcal/mol)
- 1: F1-C2-C4-C5 67°; C2-C4-C5-C6 150° | 0.00
- 2: F1-C2-C4-C5 -76°; C2-C4-C5-C6 81° | 0.36
- 3: F1-C2-C4-C5 83°; C2-C4-C5-C6 -25° | 1.52